Bond dissociation enthalpy by substituent (calculated, isolated molecules, 298.15 K, machine-learned potential, ±0.02 eV)

| substituent | molecule | product | bond dissociation enthalpy (eV) |
| --- | --- | --- | --- |
| nitro | O=CCCC(=O)[N+](=O)[O-] | [CH]=O + [CH2]CC(=O)[N+](=O)[O-] | 3.657 |
| fluoromethyl | O=CCCC(=O)CF | [CH]=O + [CH2]CC(=O)CF | 3.677 |
| 4-methylphenyl | Cc1ccc(C(=O)CCC=O)cc1 | [CH2]CC(=O)c1ccc(C)cc1 + [CH]=O | 3.680 |
| 4-nitrophenyl | O=CCCC(=O)c1ccc([N+](=O)[O-])cc1 | [CH]=O + [CH2]CC(=O)c1ccc([N+](=O)[O-])cc1 | 3.682 |
| 2-hydroxyethyl | O=CCCC(=O)CCO | [CH]=O + [CH2]CC(=O)CCO | 3.689 |
| amino | NC(=O)CCC=O | [CH2]CC(N)=O + [CH]=O | 3.696 |
| benzyl | O=CCCC(=O)Cc1ccccc1 | [CH]=O + [CH2]CC(=O)Cc1ccccc1 | 3.696 |
| aminomethyl | NCC(=O)CCC=O | [CH2]CC(=O)CN + [CH]=O | 3.705 |
| acetoxy | CC(=O)OC(=O)CCC=O | [CH2]CC(=O)OC(C)=O + [CH]=O | 3.710 |
| methylsulfinyl | CS(=O)C(=O)CCC=O | [CH2]CC(=O)S(C)=O + [CH]=O | 3.711 |
| 2-oxopropyl | CC(=O)CC(=O)CCC=O | [CH2]CC(=O)CC(C)=O + [CH]=O | 3.716 |
| carboxymethyl | O=CCCC(=O)CC(=O)O | [CH]=O + [CH2]CC(=O)CC(=O)O | 3.736 |

| substituent | molecule | product | bond dissociation enthalpy (eV) |
| --- | --- | --- | --- |
| 4-chlorophenyl | O=C(Nc1ccc(Cl)cc1)NC1CCC1 | O=C([N]C1CCC1)Nc1ccc(Cl)cc1 + [H] | 4.307 |
| benzyl | O=C(NCc1ccccc1)NC1CCC1 | O=C([N]C1CCC1)NCc1ccccc1 + [H] | 4.367 |
| H | NC(=O)NC1CCC1 | NC(=O)[N]C1CCC1 + [H] | 4.394 |
| propynyl | CC#CNC(=O)NC1CCC1 | CC#CNC(=O)[N]C1CCC1 + [H] | 4.540 |
| dimethylamino | CN(C)NC(=O)NC1CCC1 | CN(C)NC(=O)[N]C1CCC1 + [H] | 4.547 |
| formyl | O=CNC(=O)NC1CCC1 | O=CNC(=O)[N]C1CCC1 + [H] | 4.663 |

| substituent | molecule | product | bond dissociation enthalpy (eV) |
| --- | --- | --- | --- |
| methyl | CC1CN(N)CCO1 | CC1CN(N)[CH]CO1 + [H] | 4.071 |
| methoxy | COC1CN(N)CCO1 | COC1CN(N)[CH]CO1 + [H] | 4.073 |
| mercapto | NN1CCOC(S)C1 | NN1[CH]COC(S)C1 + [H] | 4.077 |
| cyclopropyl | NN1CCOC(C2CC2)C1 | NN1[CH]COC(C2CC2)C1 + [H] | 4.078 |
| dimethylamino | CN(C)C1CN(N)CCO1 | CN(C)C1CN(N)[CH]CO1 + [H] | 4.078 |
| cyano | N#CC1CN(N)CCO1 | N#CC1CN(N)[CH]CO1 + [H] | 4.078 |
| acetoxy | CC(=O)OC1CN(N)CCO1 | CC(=O)OC1CN(N)[CH]CO1 + [H] | 4.079 |
| methoxycarbonyl | COC(=O)C1CN(N)CCO1 | COC(=O)C1CN(N)[CH]CO1 + [H] | 4.080 |
| acetamido | CC(=O)NC1CN(N)CCO1 | CC(=O)NC1CN(N)[CH]CO1 + [H] | 4.087 |
| formyl | NN1CCOC(C=O)C1 | NN1[CH]COC(C=O)C1 + [H] | 4.090 |
| nitro | NN1CCOC([N+](=O)[O-])C1 | NN1[CH]COC([N+](=O)[O-])C1 + [H] | 4.115 |
| amino | NC1CN(N)CCO1 | NC1CN(N)[CH]CO1 + [H] | 4.244 |